Calculated geometry and vibrations (gas phase, Å, at the energy minimum)

O=N[C@H](CC(F)F)c1cccs1, C7H7F2NOS

19
O=N[C@H](CC(F)F)c1cccs1 C7H7F2NOS
O 1.590 2.024 1.877
N 1.513 0.827 1.795
C 1.079 0.330 0.427
C 1.017 1.434 -0.612
C 0.678 0.883 -1.970
F 0.668 1.888 -2.883
F 1.639 -0.002 -2.363
C -0.206 -0.406 0.630
C -0.413 -1.758 0.591
C -1.766 -2.116 0.837
C -2.558 -1.027 1.062
S -1.670 0.433 0.979
H 1.843 -0.406 0.171
H 0.264 2.174 -0.342
H 1.975 1.947 -0.682
H -0.282 0.371 -2.018
H 0.378 -2.464 0.387
H -2.134 -3.130 0.843
H -3.614 -1.003 1.272

Vibrational wavenumbers, cm⁻¹: 28, 49, 63, 69, 133, 170, 191, 258, 322, 345, 460, 487, 533, 568, 590, 614, 663, 717, 727, 762, 827, 866, 870, 900, 922, 1017, 1065, 1102, 1114, 1128, 1156, 1198, 1222, 1236, 1281, 1316, 1356, 1399, 1410, 1446, 1474, 1479, 1575, 1601, 3072, 3077, 3105, 3132, 3214, 3230, 3257
Zero-point energy: 352 kJ/mol
Entropy at 298.15 K (vibrations below 60 cm^-1 counted as 60): 452.7 J/(mol K)
Rotational constants (GHz): 1.055, 0.597, 0.487

O=N[C@H](CC1CCC1)OC(F)(F)F, C7H10F3NO2

23
O=N[C@H](CC1CCC1)OC(F)(F)F C7H10F3NO2
O -1.065 -0.984 3.556
N -0.691 -0.026 2.938
C -0.142 -0.340 1.577
C -1.015 0.368 0.562
C -0.424 0.305 -0.829
C 0.896 1.062 -1.105
C 0.332 1.433 -2.495
C -1.083 1.145 -1.945
O -0.141 -1.725 1.296
C 1.015 -2.370 1.527
F 1.974 -1.990 0.672
F 1.494 -2.152 2.753
F 0.809 -3.660 1.371
H 0.871 0.067 1.578
H -1.116 1.407 0.879
H -2.008 -0.087 0.589
H -0.330 -0.733 -1.151
H 0.973 1.945 -0.467
H 1.829 0.505 -1.059
H 0.536 2.430 -2.876
H 0.620 0.698 -3.244
H -1.534 2.048 -1.531
H -1.801 0.654 -2.596

Vibrational wavenumbers, cm⁻¹: 39, 41, 57, 79, 102, 141, 162, 186, 262, 297, 332, 416, 436, 461, 487, 591, 628, 631, 692, 772, 784, 791, 844, 845, 909, 937, 940, 970, 985, 1016, 1074, 1126, 1155, 1174, 1192, 1203, 1221, 1237, 1261, 1267, 1269, 1281, 1296, 1305, 1322, 1351, 1404, 1415, 1480, 1485, 1492, 1519, 1620, 3042, 3045, 3055, 3069, 3073, 3074, 3098, 3116, 3121, 3137
Zero-point energy: 459 kJ/mol
Entropy at 298.15 K (vibrations below 60 cm^-1 counted as 60): 473.2 J/(mol K)
Rotational constants (GHz): 1.224, 0.502, 0.404

O=N[C@H](CC1CCC1)c1ccc(F)cc1, C12H14FNO

29
O=N[C@H](CC1CCC1)c1ccc(F)cc1 C12H14FNO
O -2.605 -0.807 -2.660
N -2.439 -0.127 -1.678
C -1.053 -0.226 -1.118
C -1.168 -1.083 0.144
C 0.175 -1.277 0.814
C 0.283 -2.295 1.971
C 1.675 -2.689 1.430
C 1.267 -2.081 0.070
C -0.552 1.165 -0.851
C 0.648 1.595 -1.410
C 1.141 2.871 -1.155
C 0.403 3.708 -0.341
F 0.868 4.942 -0.088
C -0.802 3.322 0.220
C -1.274 2.041 -0.039
H -0.429 -0.729 -1.859
H -1.582 -2.056 -0.134
H -1.874 -0.614 0.835
H 0.580 -0.314 1.130
H -0.435 -3.106 1.838
H 0.211 -1.918 2.989
H 2.461 -2.102 1.903
H 1.951 -3.740 1.455
H 0.815 -2.833 -0.579
H 2.017 -1.528 -0.492
H 1.209 0.926 -2.049
H 2.073 3.215 -1.577
H -1.349 4.013 0.843
H -2.216 1.726 0.388

Vibrational wavenumbers, cm⁻¹: 30, 33, 56, 58, 89, 127, 153, 177, 250, 295, 318, 374, 398, 420, 424, 470, 488, 547, 602, 632, 644, 734, 771, 775, 792, 831, 845, 847, 903, 924, 939, 945, 963, 976, 978, 989, 1016, 1035, 1093, 1112, 1128, 1148, 1178, 1202, 1218, 1221, 1256, 1261, 1267, 1268, 1270, 1288, 1299, 1320, 1326, 1344, 1377, 1402, 1451, 1482, 1488, 1492, 1518, 1552, 1589, 1644, 1659, 3026, 3046, 3051, 3056, 3059, 3071, 3080, 3109, 3117, 3134, 3182, 3194, 3217, 3218
Zero-point energy: 624 kJ/mol
Entropy at 298.15 K (vibrations below 60 cm^-1 counted as 60): 497.5 J/(mol K)
Rotational constants (GHz): 0.777, 0.371, 0.291

O=N[C@H](C[C@@H]1CO1)C1CC1, C7H11NO2

21
O=N[C@H](C[C@@H]1CO1)C1CC1 C7H11NO2
O -0.686 1.106 2.497
N -1.108 1.019 1.369
C -0.326 0.082 0.511
C -0.027 0.788 -0.804
C 0.967 1.898 -0.637
C 1.990 2.160 -1.646
O 2.320 1.475 -0.434
C -1.190 -1.135 0.321
C -0.510 -2.461 0.127
C -1.235 -2.165 1.410
H 0.593 -0.181 1.040
H -0.959 1.182 -1.216
H 0.371 0.054 -1.507
H 0.671 2.720 0.007
H 2.414 3.151 -1.739
H 2.015 1.545 -2.536
H -2.103 -0.965 -0.234
H 0.570 -2.472 0.151
H -0.959 -3.160 -0.561
H -0.638 -1.975 2.290
H -2.171 -2.667 1.593

Vibrational wavenumbers, cm⁻¹: 49, 54, 67, 90, 126, 213, 261, 328, 339, 429, 437, 493, 598, 779, 788, 834, 841, 869, 892, 938, 956, 977, 1007, 1055, 1079, 1085, 1103, 1136, 1144, 1164, 1170, 1196, 1203, 1223, 1263, 1280, 1293, 1316, 1366, 1425, 1455, 1472, 1476, 1518, 1536, 1587, 3042, 3055, 3098, 3112, 3133, 3147, 3151, 3168, 3208, 3235, 3247
Zero-point energy: 458 kJ/mol
Entropy at 298.15 K (vibrations below 60 cm^-1 counted as 60): 426.4 J/(mol K)
Rotational constants (GHz): 2.118, 0.826, 0.671

O=N[C@H](C[C@H]1CO1)c1ccc(Cl)cc1, C10H10ClNO2

24
O=N[C@H](C[C@H]1CO1)c1ccc(Cl)cc1 C10H10ClNO2
O -1.960 3.018 0.094
N -1.855 1.867 0.434
C -0.734 1.146 -0.253
C -1.396 0.151 -1.210
C -0.360 -0.649 -1.943
C -0.494 -0.953 -3.364
O 0.390 0.080 -2.918
C 0.109 0.483 0.799
C -0.469 -0.336 1.770
C 0.317 -0.959 2.730
C 1.693 -0.764 2.711
Cl 2.678 -1.547 3.899
C 2.289 0.047 1.756
C 1.489 0.672 0.806
H -0.154 1.875 -0.820
H -2.005 0.700 -1.929
H -2.051 -0.517 -0.646
H 0.248 -1.311 -1.335
H -1.370 -0.603 -3.897
H -0.004 -1.826 -3.774
H -1.540 -0.479 1.786
H -0.126 -1.588 3.487
H 3.360 0.186 1.759
H 1.945 1.306 0.058

Vibrational wavenumbers, cm⁻¹: 24, 38, 52, 66, 94, 136, 154, 229, 274, 314, 331, 362, 414, 434, 453, 484, 522, 578, 641, 706, 732, 789, 816, 839, 844, 879, 930, 953, 968, 984, 987, 1036, 1059, 1107, 1115, 1121, 1136, 1165, 1178, 1199, 1221, 1235, 1271, 1295, 1309, 1328, 1345, 1376, 1442, 1457, 1479, 1531, 1536, 1592, 1621, 1647, 3045, 3076, 3100, 3114, 3140, 3186, 3192, 3210, 3214, 3215
Zero-point energy: 480 kJ/mol
Entropy at 298.15 K (vibrations below 60 cm^-1 counted as 60): 485.5 J/(mol K)
Rotational constants (GHz): 0.966, 0.321, 0.270

O=N[C@H](C[C@@H]1CO1)c1ccc(F)cc1, C10H10FNO2

24
O=N[C@H](C[C@@H]1CO1)c1ccc(F)cc1 C10H10FNO2
O -0.124 1.515 2.653
N 0.556 0.987 1.810
C -0.239 0.209 0.799
C 0.279 -1.227 0.840
C -0.084 -1.912 2.125
C -0.485 -3.315 2.150
O -1.462 -2.275 2.250
C -0.026 0.881 -0.529
C -1.110 1.426 -1.215
C -0.935 2.056 -2.442
C 0.343 2.142 -2.960
F 0.524 2.750 -4.143
C 1.445 1.628 -2.301
C 1.252 0.994 -1.080
H -1.289 0.248 1.090
H 1.364 -1.226 0.715
H -0.156 -1.775 0.003
H 0.336 -1.491 3.032
H -0.347 -3.898 3.050
H -0.507 -3.870 1.220
H -2.101 1.355 -0.789
H -1.766 2.476 -2.988
H 2.427 1.728 -2.739
H 2.106 0.597 -0.550

Vibrational wavenumbers, cm⁻¹: 25, 40, 57, 70, 77, 145, 185, 226, 296, 331, 389, 399, 422, 434, 468, 533, 550, 585, 644, 734, 780, 803, 830, 836, 850, 868, 895, 951, 960, 977, 995, 1035, 1064, 1104, 1114, 1144, 1165, 1178, 1179, 1219, 1248, 1269, 1279, 1295, 1310, 1323, 1342, 1379, 1451, 1455, 1470, 1536, 1551, 1593, 1644, 1658, 3049, 3074, 3104, 3113, 3136, 3189, 3195, 3209, 3218, 3218
Zero-point energy: 484 kJ/mol
Entropy at 298.15 K (vibrations below 60 cm^-1 counted as 60): 477.4 J/(mol K)
Rotational constants (GHz): 1.511, 0.317, 0.299